# Enthalpies of homolysis, calculated (isolated molecules, 298.15 K, ±0.5 kcal/mol)

## O=C1C=CCC(CF)C1

bond	radicals formed	enthalpy of homolysis (kcal/mol)
C-C	O=C1C=CC[CH]C1 + [CH2]F	90.6
C-F	[CH2]C1CC=CC(=O)C1 + [F]	113.1
C-H	O=C1[C]=CCC(CF)C1 + [H]	113.2
C-H	O=C1C=[C]CC(CF)C1 + [H]	108.5
C-H	O=C1C=C[CH]C(CF)C1 + [H]	83.9
C-H	O=C1C=CC[C](CF)C1 + [H]	97.4
C-H	O=C1C=CCC([CH]F)C1 + [H]	100.1
C-H	O=C1[CH]C(CF)CC=C1 + [H]	93.7

## O=C1C=CCC(F)C1

bond	radicals formed	enthalpy of homolysis (kcal/mol)
C-F	O=C1C=CC[CH]C1 + [F]	113.4
C-H	O=C1[C]=CCC(F)C1 + [H]	113.7
C-H	O=C1C=[C]CC(F)C1 + [H]	109.1
C-H	O=C1C=C[CH]C(F)C1 + [H]	84.7
C-H	O=C1C=CC[C](F)C1 + [H]	98.3
C-H	O=C1[CH]C(F)CC=C1 + [H]	94.8

## O=C1C=CCC(O)C1

bond	radicals formed	enthalpy of homolysis (kcal/mol)
C-O	O=C1C=CC[CH]C1 + [OH]	95.0
C-H	O=C1[C]=CCC(O)C1 + [H]	113.4
C-H	O=C1C=[C]CC(O)C1 + [H]	108.8
C-H	O=C1C=C[CH]C(O)C1 + [H]	84.6
C-H	O=C1C=CC[C](O)C1 + [H]	94.1
O-H	[O]C1CC=CC(=O)C1 + [H]	106.7
C-H	O=C1[CH]C(O)CC=C1 + [H]	94.5

## O=C1C=CCC(OC(F)(F)F)C1

bond	radicals formed	enthalpy of homolysis (kcal/mol)
C-O	O=C1C=CC[CH]C1 + [O]C(F)(F)F	98.4
C-O	[O]C1CC=CC(=O)C1 + F[C](F)F	105.2
C-F	O=C1C=CCC(O[C](F)F)C1 + [F]	127.9
C-H	O=C1[C]=CCC(OC(F)(F)F)C1 + [H]	113.8
C-H	O=C1C=[C]CC(OC(F)(F)F)C1 + [H]	109.4
C-H	O=C1C=C[CH]C(OC(F)(F)F)C1 + [H]	84.9
C-H	O=C1C=CC[C](OC(F)(F)F)C1 + [H]	98.6
C-H	O=C1[CH]C(OC(F)(F)F)CC=C1 + [H]	95.0

## O=C1C=CCC(Oc2ccccc2)C1

bond	radicals formed	enthalpy of homolysis (kcal/mol)
C-O	O=C1C=CC[CH]C1 + [O]c1ccccc1	66.9
C-O	[O]C1CC=CC(=O)C1 + [c]1ccccc1	102.3
C-H	O=C1[C]=CCC(Oc2ccccc2)C1 + [H]	113.5
C-H	O=C1C=[C]CC(Oc2ccccc2)C1 + [H]	109.0
C-H	O=C1C=C[CH]C(Oc2ccccc2)C1 + [H]	84.3
C-H	O=C1C=CC[C](Oc2ccccc2)C1 + [H]	95.3
C-H	O=C1C=CCC(Oc2[c]cccc2)C1 + [H]	112.1
C-H	O=C1C=CCC(Oc2c[c]ccc2)C1 + [H]	112.6
C-H	O=C1C=CCC(Oc2cc[c]cc2)C1 + [H]	113.8
C-H	O=C1[CH]C(Oc2ccccc2)CC=C1 + [H]	94.8

## O=C1C=CCC(S)C1

bond	radicals formed	enthalpy of homolysis (kcal/mol)
C-S	O=C1C=CC[CH]C1 + [SH]	73.4
C-H	O=C1[C]=CCC(S)C1 + [H]	113.3
C-H	O=C1C=[C]CC(S)C1 + [H]	108.5
C-H	O=C1C=C[CH]C(S)C1 + [H]	82.7
C-H	O=C1C=CC[C](S)C1 + [H]	92.8
S-H	O=C1C=CCC([S])C1 + [H]	87.8
C-H	O=C1[CH]C(S)CC=C1 + [H]	92.1

## O=C1C=CCC(c2ccco2)C1

bond	radicals formed	enthalpy of homolysis (kcal/mol)
C-C	O=C1C=CC[CH]C1 + [c]1ccco1	110.7
C-H	O=C1[C]=CCC(c2ccco2)C1 + [H]	113.1
C-H	O=C1C=[C]CC(c2ccco2)C1 + [H]	108.3
C-H	O=C1C=C[CH]C(c2ccco2)C1 + [H]	83.8
C-H	O=C1C=CC[C](c2ccco2)C1 + [H]	83.3
C-H	O=C1C=CCC(c2[c]cco2)C1 + [H]	120.0
C-H	O=C1C=CCC(c2c[c]co2)C1 + [H]	120.0
C-H	O=C1C=CCC(c2cc[c]o2)C1 + [H]	119.9
C-H	O=C1[CH]C(c2ccco2)CC=C1 + [H]	93.8

## O=C1C=CCC(c2cccs2)C1

bond	radicals formed	enthalpy of homolysis (kcal/mol)
C-C	O=C1C=CC[CH]C1 + [c]1cccs1	106.6
C-H	O=C1[C]=CCC(c2cccs2)C1 + [H]	113.1
C-H	O=C1C=[C]CC(c2cccs2)C1 + [H]	108.4
C-H	O=C1C=C[CH]C(c2cccs2)C1 + [H]	83.6
C-H	O=C1C=CC[C](c2cccs2)C1 + [H]	83.5
C-H	O=C1C=CCC(c2[c]ccs2)C1 + [H]	115.5
C-H	O=C1C=CCC(c2c[c]cs2)C1 + [H]	115.5
C-H	O=C1C=CCC(c2cc[c]s2)C1 + [H]	117.7
C-H	O=C1[CH]C(c2cccs2)CC=C1 + [H]	93.5